## Vibrations of COc1ccc([C@@H](O)Cc2ccncc2)cc1, C14H15NO2, computed (gas phase, harmonic)

Harmonic vibrations (cm^-1): 22, 36, 38, 80, 94, 116, 170, 184, 244, 260, 296, 301, 324, 349, 386, 408, 421, 443, 475, 530, 562, 584, 617, 647, 678, 726, 746, 760, 816, 826, 833, 851, 863, 887, 950, 965, 979, 986, 1003, 1009, 1027, 1032, 1078, 1082, 1092, 1105, 1127, 1156, 1183, 1193, 1213, 1232, 1239, 1247, 1266, 1275, 1286, 1319, 1338, 1343, 1369, 1391, 1409, 1446, 1457, 1480, 1494, 1507, 1517, 1532, 1554, 1609, 1630, 1649, 1664, 3001, 3022, 3053, 3091, 3108, 3160, 3168, 3169, 3172, 3184, 3186, 3189, 3206, 3221, 3833
Zero-point energy: 692 kJ/mol
Entropy at 298.15 K (vibrations below 60 cm^-1 counted as 60): 516.2 J/(mol K)
Rotational constants (GHz): 0.670, 0.323, 0.243